Reaction enthalpies from bond strengths, computed (isolated molecules, 298.15 K, bond dissociation enthalpies in kcal/mol, ±0.6 kcal/mol)

CC(=O)C(=O)Cc1ccncc1 + Cl (hydrogen chloride) → ClCc1ccncc1 + CC(=O)C=O
Broken: C-C in CC(=O)C(=O)Cc1ccncc1 72.2, Cl-H in Cl (hydrogen chloride) 103.0
Formed: C-Cl in ClCc1ccncc1 71.5, C-H in CC(=O)C=O 88.6
ΔH = 175.2 - 160.1 = 15.1 kcal/mol